**Calculated conformers (gas phase, atoms numbered as in the SMILES, hydrogens last, ±0.4 kJ/mol)**

C=C[C@@H](NC(C)=O)OC/C=C\NC(C)=O:

conformer  shape                                                                                                                          relative energy (kJ/mol)
1          C1-C2-C3-N4 124°; C2-C3-N4-C5 -169°; C3-N4-C5-C6 -175°; C2-C3-O8-C9 86°; C3-O8-C9-C10 169°; hydrogen bond N12-H···O7 2.11 Å    0.00
2          C1-C2-C3-N4 17°; C2-C3-N4-C5 -148°; C3-N4-C5-C6 -170°; C2-C3-O8-C9 173°; C3-O8-C9-C10 91°; hydrogen bond N12-H···O8 2.05 Å     6.16
3          C1-C2-C3-N4 119°; C2-C3-N4-C5 -138°; C3-N4-C5-C6 178°; C2-C3-O8-C9 171°; C3-O8-C9-C10 -174°; hydrogen bond N12-H···O8 2.00 Å   12.43
4          C1-C2-C3-N4 22°; C2-C3-N4-C5 -141°; C3-N4-C5-C6 -177°; C2-C3-O8-C9 170°; C3-O8-C9-C10 -176°                                    21.37
5          C1-C2-C3-N4 -136°; C2-C3-N4-C5 -148°; C3-N4-C5-C6 -180°; C2-C3-O8-C9 -76°; C3-O8-C9-C10 157°; hydrogen bond N12-H···O8 2.00 Å  21.86

C=C[C@@H](NC(C)=O)OC/C=C/Oc1ccccc1:

conformer  shape                                                                                         relative energy (kJ/mol)
1          C1-C2-C3-N4 -124°; C2-C3-N4-C5 -139°; C3-N4-C5-C6 -177°; C2-C3-O8-C9 171°; C3-O8-C9-C10 -65°  0.00
2          C1-C2-C3-N4 109°; C2-C3-N4-C5 -135°; C3-N4-C5-C6 179°; C2-C3-O8-C9 167°; C3-O8-C9-C10 174°    4.46
3          C1-C2-C3-N4 110°; C2-C3-N4-C5 -136°; C3-N4-C5-C6 179°; C2-C3-O8-C9 169°; C3-O8-C9-C10 177°    4.99
4          C1-C2-C3-N4 -122°; C2-C3-N4-C5 -150°; C3-N4-C5-C6 -170°; C2-C3-O8-C9 107°; C3-O8-C9-C10 91°   8.70
5          C1-C2-C3-N4 123°; C2-C3-N4-C5 -155°; C3-N4-C5-C6 -175°; C2-C3-O8-C9 80°; C3-O8-C9-C10 179°    9.32

C=C[C@@H](O)OC/C=C\C#CC:

conformer  shape                                                                                        relative energy (kJ/mol)
1          C1-C2-C3-O4 15°; C2-C3-O4-H16 56°; C2-C3-O5-C6 166°; C3-O5-C6-C7 -79°; O5-C6-C7-C8 115°      0.00
2          C1-C2-C3-O4 16°; C2-C3-O4-H16 55°; C2-C3-O5-C6 170°; C3-O5-C6-C7 -179°; O5-C6-C7-C8 -136°    2.39
3          C1-C2-C3-O4 15°; C2-C3-O4-H16 55°; C2-C3-O5-C6 168°; C3-O5-C6-C7 176°; O5-C6-C7-C8 134°      2.60
4          C1-C2-C3-O4 -125°; C2-C3-O4-H16 54°; C2-C3-O5-C6 171°; C3-O5-C6-C7 -174°; O5-C6-C7-C8 -136°  2.62
5          C1-C2-C3-O4 16°; C2-C3-O4-H16 54°; C2-C3-O5-C6 168°; C3-O5-C6-C7 177°; O5-C6-C7-C8 129°      2.67